Conformers, calculated (isolated molecules, atoms numbered as in the SMILES, hydrogens last, from a machine-learned potential, ±0.004 eV)

**CC(=O)N[C@@H]1NC[C@@H](S(C)(=O)=O)CC[C@H]1NC(=O)c1ccncc1**

conformer  shape                                                                                                                                                               ΔE (eV)
1          C1-C2-N4-C5 167°; C2-N4-C5-N6 -142°; C7-C8-S9-C10 -165°; C14-C15-N16-C17 -78°; C15-N16-C17-O18 6°; hydrogen bond N16-H···O3 1.91 Å                                  0.000
2          C1-C2-N4-C5 167°; C2-N4-C5-N6 -142°; C7-C8-S9-C10 -67°; C14-C15-N16-C17 -77°; C15-N16-C17-O18 6°; hydrogen bond N6-H···O12 2.06 Å; hydrogen bond N16-H···O3 1.91 Å  0.016
3          C1-C2-N4-C5 -176°; C2-N4-C5-N6 -147°; C7-C8-S9-C10 -60°; C14-C15-N16-C17 -81°; C15-N16-C17-O18 5°; hydrogen bond N16-H···O3 2.16 Å                                  0.089
4          C1-C2-N4-C5 178°; C2-N4-C5-N6 -147°; C7-C8-S9-C10 61°; C14-C15-N16-C17 -76°; C15-N16-C17-O18 2°; hydrogen bond N16-H···O3 2.01 Å                                    0.134
5          C1-C2-N4-C5 168°; C2-N4-C5-N6 -146°; C7-C8-S9-C10 -64°; C14-C15-N16-C17 -81°; C15-N16-C17-O18 4°; hydrogen bond N16-H···O3 1.94 Å                                   0.135

**CC(=O)N[C@@H]1NC[C@H](S(C)(=O)=O)CC[C@@H]1NC(=O)c1ccncc1**

conformer  shape                                                                                                                                                                ΔE (eV)
1          C1-C2-N4-C5 176°; C2-N4-C5-N6 -69°; C7-C8-S9-C10 159°; C14-C15-N16-C17 81°; C15-N16-C17-O18 7°; hydrogen bond N16-H···O12 2.07 Å                                     0.000
2          C1-C2-N4-C5 -177°; C2-N4-C5-N6 -73°; C7-C8-S9-C10 163°; C14-C15-N16-C17 147°; C15-N16-C17-O18 0°; hydrogen bond N4-H···O18 1.95 Å; hydrogen bond N16-H···O12 1.94 Å  0.008
3          C1-C2-N4-C5 180°; C2-N4-C5-N6 -74°; C7-C8-S9-C10 165°; C14-C15-N16-C17 81°; C15-N16-C17-O18 6°                                                                       0.194
4          C1-C2-N4-C5 170°; C2-N4-C5-N6 -144°; C7-C8-S9-C10 -63°; C14-C15-N16-C17 73°; C15-N16-C17-O18 -4°; hydrogen bond N16-H···O3 1.91 Å                                    0.240
5          C1-C2-N4-C5 166°; C2-N4-C5-N6 -144°; C7-C8-S9-C10 71°; C14-C15-N16-C17 73°; C15-N16-C17-O18 -3°; hydrogen bond N16-H···O3 1.86 Å                                     0.245

**CC(=O)N[C@@H]1NC[C@H](S(C)(=O)=O)CC[C@H]1NC(=O)c1ccncc1**

conformer  shape                                                                                                                                                               ΔE (eV)
1          C1-C2-N4-C5 -172°; C2-N4-C5-N6 -64°; C7-C8-S9-C10 66°; C14-C15-N16-C17 -145°; C15-N16-C17-O18 -3°; hydrogen bond N4-H···O18 2.01 Å; hydrogen bond N6-H···O3 2.23 Å  0.000
2          C1-C2-N4-C5 170°; C2-N4-C5-N6 -141°; C7-C8-S9-C10 77°; C14-C15-N16-C17 -76°; C15-N16-C17-O18 8°; hydrogen bond N6-H···O11 2.25 Å; hydrogen bond N16-H···O3 1.96 Å   0.016
3          C1-C2-N4-C5 168°; C2-N4-C5-N6 -140°; C7-C8-S9-C10 179°; C14-C15-N16-C17 -76°; C15-N16-C17-O18 5°; hydrogen bond N16-H···O3 1.92 Å                                   0.020
4          C1-C2-N4-C5 170°; C2-N4-C5-N6 -150°; C7-C8-S9-C10 59°; C14-C15-N16-C17 -84°; C15-N16-C17-O18 4°; hydrogen bond N16-H···O3 1.95 Å                                    0.028
5          C1-C2-N4-C5 169°; C2-N4-C5-N6 -150°; C7-C8-S9-C10 -73°; C14-C15-N16-C17 -85°; C15-N16-C17-O18 4°; hydrogen bond N16-H···O3 1.94 Å                                   0.044

**N#C/C=N/OC(=O)CC1CCC1**

conformer  shape                                                                     ΔE (eV)
1          C3-N4-O5-C6 -179°; N4-O5-C6-O7 179°; O5-C6-C8-C9 -178°; C6-C8-C9-C10 70°  0.000
2          C3-N4-O5-C6 179°; N4-O5-C6-O7 -1°; O5-C6-C8-C9 170°; C6-C8-C9-C10 -69°    0.004
3          C3-N4-O5-C6 -178°; N4-O5-C6-O7 0°; O5-C6-C8-C9 177°; C6-C8-C9-C10 -174°   0.005
4          C3-N4-O5-C6 -180°; N4-O5-C6-O7 -178°; O5-C6-C8-C9 78°; C6-C8-C9-C10 62°   0.024
5          C3-N4-O5-C6 179°; N4-O5-C6-O7 -179°; O5-C6-C8-C9 178°; C6-C8-C9-C10 -74°  0.032